Calculated bond dissociation enthalpy by substituent (gas phase, 298.15 K, ±0.5 kcal/mol):

| substituent | molecule | product | bond dissociation enthalpy (kcal/mol) |
| --- | --- | --- | --- |
| amino | NC(CF)C(=O)O | N[CH]C(=O)O + [CH2]F | 71.8 |
| 4-aminophenyl | Nc1ccc(C(CF)C(=O)O)cc1 | Nc1ccc([CH]C(=O)O)cc1 + [CH2]F | 74.6 |
| carboxy | O=C(O)C(CF)C(=O)O | O=C(O)[CH]C(=O)O + [CH2]F | 82.4 |
| methyl | CC(CF)C(=O)O | C[CH]C(=O)O + [CH2]F | 83.6 |
| carboxymethyl | O=C(O)CC(CF)C(=O)O | O=C(O)[CH]CC(=O)O + [CH2]F | 85.3 |
| H | O=C(O)CCF | [CH2]C(=O)O + [CH2]F | 87.6 |

| substituent | molecule | product | bond dissociation enthalpy (kcal/mol) |
| --- | --- | --- | --- |
| methylthio | CSCOc1cccc(N(C)C)c1 | CSCOc1[c]c(N(C)C)ccc1 + [H] | 110.2 |
| amino | CN(C)c1cccc(OCN)c1 | CN(C)c1[c]c(OCN)ccc1 + [H] | 110.4 |
| bromo | CN(C)c1cccc(OCBr)c1 | CN(C)c1[c]c(OCBr)ccc1 + [H] | 111.1 |
| ethynyl | C#CCOc1cccc(N(C)C)c1 | C#CCOc1[c]c(N(C)C)ccc1 + [H] | 111.1 |
| tert-butyl | CN(C)c1cccc(OCC(C)(C)C)c1 | CN(C)c1[c]c(OCC(C)(C)C)ccc1 + [H] | 111.4 |
| methyl | CCOc1cccc(N(C)C)c1 | CCOc1[c]c(N(C)C)ccc1 + [H] | 111.4 |
| ethyl | CCCOc1cccc(N(C)C)c1 | CCCOc1[c]c(N(C)C)ccc1 + [H] | 111.4 |
| H | COc1cccc(N(C)C)c1 | COc1[c]c(N(C)C)ccc1 + [H] | 111.4 |
| aminomethyl | CN(C)c1cccc(OCCN)c1 | CN(C)c1[c]c(OCCN)ccc1 + [H] | 111.5 |
| carboxy | CN(C)c1cccc(OCC(=O)O)c1 | CN(C)c1[c]c(OCC(=O)O)ccc1 + [H] | 111.5 |
| methylsulfonyl | CN(C)c1cccc(OCS(C)(=O)=O)c1 | CN(C)c1[c]c(OCS(C)(=O)=O)ccc1 + [H] | 111.6 |
| hydroxy | CN(C)c1cccc(OCO)c1 | CN(C)c1[c]c(OCO)ccc1 + [H] | 111.8 |

| substituent | molecule | product | bond dissociation enthalpy (kcal/mol) |
| --- | --- | --- | --- |
| phenyl | Sc1cnc(-c2ccccc2)nc1 | Sc1[c]nc(-c2ccccc2)nc1 + [H] | 105.6 |
| acetyl | CC(=O)c1ncc(S)cn1 | CC(=O)c1n[c]c(S)cn1 + [H] | 105.9 |
| benzyl | Sc1cnc(Cc2ccccc2)nc1 | Sc1[c]nc(Cc2ccccc2)nc1 + [H] | 106.1 |
| methoxycarbonyl | COC(=O)c1ncc(S)cn1 | COC(=O)c1n[c]c(S)cn1 + [H] | 106.3 |
| ethynyl | C#Cc1ncc(S)cn1 | C#Cc1n[c]c(S)cn1 + [H] | 106.5 |
| carboxy | O=C(O)c1ncc(S)cn1 | O=C(O)c1n[c]c(S)cn1 + [H] | 107.0 |
| chloro | Sc1cnc(Cl)nc1 | Sc1[c]nc(Cl)nc1 + [H] | 107.2 |
| amino | Nc1ncc(S)cn1 | Nc1n[c]c(S)cn1 + [H] | 107.4 |
| cyano | N#Cc1ncc(S)cn1 | N#Cc1n[c]c(S)cn1 + [H] | 107.6 |
| hydroxy | Oc1ncc(S)cn1 | Oc1n[c]c(S)cn1 + [H] | 107.7 |
| acetoxy | CC(=O)Oc1ncc(S)cn1 | CC(=O)Oc1n[c]c(S)cn1 + [H] | 107.8 |
| trifluoromethyl | FC(F)(F)c1ncc(S)cn1 | FC(F)(F)c1n[c]c(S)cn1 + [H] | 107.9 |